**Reaction enthalpies from bond strengths (calculated, gas phase, 298.15 K, bond dissociation enthalpies in kcal/mol, from a machine-learned potential, ±0.6 kcal/mol)**

COC(=O)C[SiH2]c1ccco1 + ClCl -> COC(=O)C[SiH2]c1ccc(Cl)o1 + Cl
Broken: C-H in COC(=O)C[SiH2]c1ccco1 119.2, Cl-Cl in ClCl 57.8
Formed: C-Cl in COC(=O)C[SiH2]c1ccc(Cl)o1 100.8, H-Cl in Cl 103.0
ΔH = 177.0 - 203.8 = -26.8 kcal/mol